## Calculated geometry (gas phase, Å, at the energy minimum)

33
C10H15BrN5OP
N 0.7553 -0.8933 -0.1242
H -1.0752 2.8981 -1.3287
H -0.7734 -4.5996 -1.0934
N 0.6320 1.3959 0.1191
C -0.9183 -4.6085 -0.0154
C 3.5681 -2.3393 -1.5218
C -0.1110 2.7959 1.9945
H -0.4778 3.7869 2.2596
C 2.3122 -2.0048 -0.9237
H 0.8323 2.6270 2.5129
C -1.2246 2.9586 -0.2511
H 1.5296 1.3368 -0.3364
C 1.1338 3.7304 0.0399
P -1.1049 -2.9274 0.6771
H -1.9727 2.2264 0.0427
H 2.0833 3.5588 0.5477
N 4.5829 -2.6159 -2.0024
H -2.6717 -1.2536 -0.1273
H -1.8209 -5.1654 0.2367
C 0.0893 2.7163 0.4845
O -1.0686 0.0495 0.8674
N 1.3899 -2.9362 -0.5662
H 1.2949 3.6758 -1.0372
Br -1.9778 -2.1671 -2.3274
H -0.0669 -5.0950 0.4541
C -2.4111 -2.2598 -0.4289
H 0.7946 4.7353 0.2825
H -0.8343 2.0561 2.3285
C 0.0061 0.2400 0.3400
H -3.2763 -2.9134 -0.3448
H -1.5981 3.9531 -0.0088
C 0.4022 -2.2098 -0.0662
N 1.9772 -0.7519 -0.6836

Structure: C[P@](CBr)c1nc(C#N)nn1C(=O)NC(C)(C)C